# Geometry and vibrations, computed (isolated molecules, Å, at the energy minimum)

## COC(=O)[C@H](Cl)CCN, C5H10ClNO2

Frequencies (harmonic, cm-1): 38, 52, 115, 134, 157, 182, 202, 244, 264, 314, 348, 449, 512, 628, 734, 800, 846, 878, 916, 945, 1019, 1034, 1104, 1128, 1168, 1186, 1212, 1224, 1254, 1302, 1327, 1386, 1414, 1425, 1479, 1483, 1497, 1507, 1527, 1662, 1797, 3006, 3054, 3067, 3093, 3115, 3149, 3153, 3184, 3506, 3594
Zero-point energy: 98.4 kcal/mol
Entropy at 298.15 K (vibrations below 60 cm^-1 counted as 60): 428.6 J/(mol K)
Rotational constants (GHz): 1.471, 1.054, 0.744

19
COC(=O)[C@H](Cl)CCN C5H10ClNO2
C -2.54 -1.82 0.82
O -1.99 -0.66 0.18
C -0.74 -0.83 -0.28
O -0.10 -1.83 -0.13
C -0.26 0.41 -1.01
Cl -0.91 0.30 -2.67
C 1.25 0.51 -1.05
C 1.85 0.71 0.34
N 1.29 1.91 0.97
H -2.58 -2.65 0.12
H -3.54 -1.52 1.12
H -1.94 -2.10 1.68
H -0.71 1.29 -0.56
H 1.66 -0.39 -1.50
H 1.51 1.36 -1.69
H 1.60 -0.14 0.97
H 2.94 0.74 0.24
H 1.64 2.74 0.51
H 1.58 1.97 1.93

## COC(=O)[C@H](Cl)Cc1ccc(C#N)cc1, C11H10ClNO2

Frequencies (harmonic, cm-1): 23, 33, 56, 68, 111, 134, 149, 158, 198, 203, 242, 281, 326, 366, 408, 418, 463, 510, 548, 569, 644, 657, 707, 725, 750, 830, 837, 857, 869, 887, 978, 992, 997, 1016, 1042, 1099, 1131, 1186, 1190, 1200, 1212, 1219, 1229, 1236, 1274, 1320, 1346, 1355, 1402, 1445, 1481, 1487, 1498, 1506, 1548, 1612, 1661, 1800, 2281, 3070, 3072, 3119, 3136, 3155, 3177, 3189, 3199, 3210, 3213
Zero-point energy: 119.1 kcal/mol
Entropy at 298.15 K (vibrations below 60 cm^-1 counted as 60): 508.9 J/(mol K)
Rotational constants (GHz): 1.006, 0.273, 0.240

25
COC(=O)[C@H](Cl)Cc1ccc(C#N)cc1 C11H10ClNO2
C -1.51 -2.81 1.98
O -0.45 -1.85 2.10
C -0.82 -0.59 1.90
O -1.94 -0.24 1.62
C 0.35 0.36 2.10
Cl 0.32 0.85 3.82
C 0.24 1.59 1.20
C 0.40 1.20 -0.24
C 1.68 1.02 -0.79
C 1.84 0.63 -2.10
C 0.72 0.41 -2.90
C 0.88 -0.01 -4.27
N 1.01 -0.34 -5.37
C -0.56 0.58 -2.37
C -0.71 0.97 -1.05
H -2.29 -2.59 2.70
H -1.92 -2.78 0.98
H -1.05 -3.77 2.18
H 1.28 -0.17 1.95
H 1.02 2.29 1.49
H -0.72 2.06 1.37
H 2.55 1.20 -0.17
H 2.83 0.49 -2.52
H -1.43 0.41 -3.00
H -1.70 1.10 -0.63